# Tautomers (computed, gas phase, 298.15 K, machine-learned potential, ±1.9 kJ/mol)

| tautomer A | tautomer B | ΔH (A to B) (kJ/mol) | ΔG (A to B) (kJ/mol) |
| --- | --- | --- | --- |
| CC1CCCC(=C(O)O)O1 | CC1CCCC(C(=O)O)O1 | -100.3 | -96.5 |
| CC1CCCC(=C(N)O)O1 | CC1CCCC(C(N)=O)O1 | -106.1 | -105.4 |
| CC1CCCC(C(=N)O)O1 | CC1CCCC(C(N)=O)O1 | -52.6 | -54.0 |